## Calculated conformers of c1cncc(O[C@H]2CC[C@@H]3CCCC[C@@H]3C2)c1 (isolated molecules, atoms numbered as in the SMILES, hydrogens last, machine-learned potential, ±0.4 kJ/mol)

conformer: shape | ΔE (kJ/mol)
1: C4-C5-O6-C7 172°; C5-O6-C7-C8 167°; O6 on C7 axial; C11 on C10 axial; C14 on C15 equatorial; C9 on C10 equatorial; C16 on C15 axial | 0.0
2: C4-C5-O6-C7 -8°; C5-O6-C7-C8 167°; O6 on C7 axial; C11 on C10 axial; C14 on C15 equatorial; C9 on C10 equatorial; C16 on C15 axial | 0.1
3: C4-C5-O6-C7 -175°; C5-O6-C7-C8 75°; O6 on C7 axial; C11 on C10 axial; C14 on C15 equatorial; C9 on C10 equatorial; C16 on C15 axial | 0.2
4: C4-C5-O6-C7 -1°; C5-O6-C7-C8 161°; O6 on C7 axial; C11 on C10 axial; C14 on C15 equatorial; C9 on C10 equatorial; C16 on C15 axial | 0.2